Computed conformers (isolated molecules, atoms numbered as in the SMILES, hydrogens last, ±0.4 kJ/mol):

**C[S@](=O)C1=CCC[C@@H]1OC(F)(F)F**

conformer: shape | relative energy (kJ/mol)
1: C1-S2-C4-C5 116°; C7-C8-O9-C10 99°; C8-O9-C10-F11 -175° | 0.0
2: C1-S2-C4-C5 -17°; C7-C8-O9-C10 100°; C8-O9-C10-F11 -175° | 10.9
3: C1-S2-C4-C5 116°; C7-C8-O9-C10 -50°; C8-O9-C10-F11 68° | 12.3
4: C1-S2-C4-C5 -108°; C7-C8-O9-C10 100°; C8-O9-C10-F11 62° | 14.8
5: C1-S2-C4-C5 119°; C7-C8-O9-C10 -41°; C8-O9-C10-F11 82° | 15.6

**O=C(OCCF)OC[C@H]1CO1**

1: O1-C2-O3-C4 -1°; C2-O3-C4-C5 -80°; O3-C4-C5-F6 -67°; O1-C2-O7-C8 -1°; C2-O7-C8-C9 -86° | 0.0
2: O1-C2-O3-C4 -1°; C2-O3-C4-C5 -81°; O3-C4-C5-F6 -67°; O1-C2-O7-C8 0°; C2-O7-C8-C9 -79° | 0.4
3: O1-C2-O3-C4 0°; C2-O3-C4-C5 -79°; O3-C4-C5-F6 -66°; O1-C2-O7-C8 -10°; C2-O7-C8-C9 -93° | 1.1
4: O1-C2-O3-C4 -1°; C2-O3-C4-C5 -82°; O3-C4-C5-F6 -67°; O1-C2-O7-C8 -1°; C2-O7-C8-C9 179° | 1.6
5: O1-C2-O3-C4 0°; C2-O3-C4-C5 174°; O3-C4-C5-F6 -71°; O1-C2-O7-C8 -1°; C2-O7-C8-C9 177° | 2.0